## Electron affinities of radicals (computed, gas phase, 298.15 K, from a machine-learned potential, ±0.6 kcal/mol)

radical: anion, electron affinity (kcal/mol)
CC(=O)c1cccc(C=C[CH]C#N)c1: CC(=O)c1cccc(C=C[CH-]C#N)c1, 51.3
[CH2]C(=O)Oc1cccc(C=CCC2CC2)c1: [CH2-]C(=O)Oc1cccc(C=CCC2CC2)c1, 51.3
CC(=O)Oc1cccc(C=CC[O])c1: CC(=O)Oc1cccc(C=CC[O-])c1, 52.2
[CH2]C(=O)c1cccc(C=CCC#N)c1: [CH2-]C(=O)c1cccc(C=CCC#N)c1, 52.6
[CH2]C(=O)Oc1cccc(C=CCC(F)(F)F)c1: [CH2-]C(=O)Oc1cccc(C=CCC(F)(F)F)c1, 53.6
[CH2]C(=O)Oc1cccc(C=CCO)c1: [CH2-]C(=O)Oc1cccc(C=CCO)c1, 58.8